Bonds broken and formed, calculated (gas phase, 298.15 K, bond dissociation enthalpies in kcal/mol, ±0.5 kcal/mol)

C=C(C)C(C)(C)C + N → CN + C=CC(C)(C)C: ΔH 12.4 kcal/mol
  broken: C-C in C=C(C)C(C)(C)C 97.1, N-H in N 107.2
  formed: C-N in CN 84.2, C-H in C=CC(C)(C)C 107.7

C=C(C)C(C)C + Cl → C=C(C)C(C)(C)Cl + [H][H]: ΔH 12.0 kcal/mol
  broken: C-H in C=C(C)C(C)C 84.9, Cl-H in Cl 103.0
  formed: C-Cl in C=C(C)C(C)(C)Cl 71.8, H-H in [H][H] 104.1

C=C(C)C(F)F + CCl → C + C=C(C)C(F)(F)Cl: ΔH -5.2 kcal/mol
  broken: H-C in C=C(C)C(F)F 92.6, C-Cl in CCl 83.6
  formed: H-C in C 104.7, C-Cl in C=C(C)C(F)(F)Cl 76.7

C=C(C)C=O + O → C=C(O)C=O + C: ΔH 2.9 kcal/mol
  broken: C-C in C=C(C)C=O 105.0, O-H in O 118.6
  formed: C-O in C=C(O)C=O 116.0, C-H in C 104.7

C=C(C)CC(C)=O + O → CC(=O)CO + C=CC: ΔH 13.2 kcal/mol
  broken: C-C in C=C(C)CC(C)=O 92.6, O-H in O 118.6
  formed: C-O in CC(=O)CO 90.4, C-H in C=CC 107.6